# Calculated reaction enthalpies from bond strengths (gas phase, 298.15 K, bond dissociation enthalpies in kJ/mol, ±2 kJ/mol)

CC(=NO)OC(F)(F)F + S → CS + ON=COC(F)(F)F; broken C-C in CC(=NO)OC(F)(F)F 434.6, S-H in S 380.5; formed C-S in CS 311.1, C-H in ON=COC(F)(F)F 461.4; ΔH 815.1 - 772.5 = 42.6 kJ/mol

CSCOC(=O)C(N)Cl + S → NC(S)Cl + CSCOC=O; broken C-C in CSCOC(=O)C(N)Cl 361.7, S-H in S 380.5; formed C-S in NC(S)Cl 288.5, C-H in CSCOC=O 410.8; ΔH 742.2 - 699.3 = 42.9 kJ/mol